Proton affinities (computed, isolated molecules, 298.15 K, from a machine-learned potential, ±0.5 kcal/mol):

Sc1ccn[nH]1:

ion formed: atom, proton affinity (kcal/mol)
Sc1cc[nH+][nH]1: N, 213.0
[SH2+]c1ccn[nH]1: S, 175.6

[SiH3]c1ccn[nH]1:

[SiH3]c1cc[nH+][nH]1: N, 215.5

c1cc(C2CC2)n[nH]1:

c1cc(C2CC2)[nH+][nH]1: N, 220.6

c1cc(C2CO2)[nH]n1:

c1cc(C2CO2)[nH][nH+]1: N, 217.0

C=Cc1cccc(O)c1:

C=Cc1cccc([OH2+])c1: O, 178.8

CCc1cccc(N)c1:

CCc1cccc([NH3+])c1: N, 212.5

CCc1cccc(O)c1:

CCc1cccc([OH2+])c1: O, 180.3

COc1cccc(F)c1:

C[OH+]c1cccc(F)c1: O, 182.7

COc1cccc(N)c1:

COc1cccc([NH3+])c1: N, 212.7
C[OH+]c1cccc(N)c1: O, 191.4

CSc1cccc(F)c1:

C[SH+]c1cccc(F)c1: S, 196.7

CSc1cccc(N)c1:

CSc1cccc([NH3+])c1: N, 212.6
C[SH+]c1cccc(N)c1: S, 205.7